Computed conformers (isolated molecules, atoms numbered as in the SMILES, hydrogens last, ±0.4 kJ/mol):

C/N=C(\CCCO)NC(C)=O:

conformer: shape | energy above the lowest (kJ/mol)
- 1: N2-C3-C4-C5 84°; C3-C4-C5-C6 75°; C4-C5-C6-O7 66°; C5-C6-O7-H21 -80°; N2-C3-N8-C9 175°; hydrogen bond O7-H···O11 1.88 Å | 0.0
- 2: N2-C3-C4-C5 111°; C3-C4-C5-C6 -62°; C4-C5-C6-O7 -63°; C5-C6-O7-H21 -177°; N2-C3-N8-C9 163° | 7.7
- 3: N2-C3-C4-C5 91°; C3-C4-C5-C6 56°; C4-C5-C6-O7 53°; C5-C6-O7-H21 178°; N2-C3-N8-C9 1°; hydrogen bond N8-H···O7 2.18 Å | 9.6
- 4: N2-C3-C4-C5 98°; C3-C4-C5-C6 -179°; C4-C5-C6-O7 61°; C5-C6-O7-H21 69°; N2-C3-N8-C9 -180° | 10.1
- 5: N2-C3-C4-C5 106°; C3-C4-C5-C6 -61°; C4-C5-C6-O7 74°; C5-C6-O7-H21 -67°; N2-C3-N8-C9 170° | 11.7

C/N=C(\CCCO)c1ccc(C(F)(F)F)cc1:

- 1: N2-C3-C4-C5 112°; C3-C4-C5-C6 -64°; C4-C5-C6-O7 -63°; C5-C6-O7-H27 -175°; N2-C3-C8-C9 -17° | 0.0
- 2: N2-C3-C4-C5 -115°; C3-C4-C5-C6 59°; C4-C5-C6-O7 61°; C5-C6-O7-H27 179°; N2-C3-C8-C9 20° | 0.2
- 3: N2-C3-C4-C5 84°; C3-C4-C5-C6 73°; C4-C5-C6-O7 64°; C5-C6-O7-H27 177°; N2-C3-C8-C9 -178° | 2.2
- 4: N2-C3-C4-C5 94°; C3-C4-C5-C6 -177°; C4-C5-C6-O7 63°; C5-C6-O7-H27 180°; N2-C3-C8-C9 3° | 2.2
- 5: N2-C3-C4-C5 -98°; C3-C4-C5-C6 -167°; C4-C5-C6-O7 64°; C5-C6-O7-H27 77°; N2-C3-C8-C9 2° | 3.3

C/N=C(/CCCl)COC:

- 1: N2-C3-C4-C5 4°; C3-C4-C5-Cl6 -179°; N2-C3-C7-O8 53°; C3-C7-O8-C9 64° | 0.0
- 2: N2-C3-C4-C5 120°; C3-C4-C5-Cl6 -56°; N2-C3-C7-O8 159°; C3-C7-O8-C9 179° | 0.0
- 3: N2-C3-C4-C5 0°; C3-C4-C5-Cl6 180°; N2-C3-C7-O8 66°; C3-C7-O8-C9 -179° | 0.4
- 4: N2-C3-C4-C5 129°; C3-C4-C5-Cl6 -58°; N2-C3-C7-O8 142°; C3-C7-O8-C9 -74° | 1.3
- 5: N2-C3-C4-C5 59°; C3-C4-C5-Cl6 65°; N2-C3-C7-O8 131°; C3-C7-O8-C9 -71° | 2.6